## Enthalpies of isomers, calculated (gas phase, 298.15 K, ±0.3 kcal/mol)

### C14H14O

isomer,ΔH relative to the lowest isomer listed (kcal/mol)
C#C[C@@H]1C[C@@H]1/C=C/c1ccc(OC)cc1,0.0
C#C[C@@H]1C[C@H]1/C=C/c1ccc(OC)cc1,0.5
C#C[C@@H]1C[C@H]1/C=C\c1ccc(OC)cc1,0.8
C#C[C@@H]1C[C@@H]1/C=C\c1ccc(OC)cc1,1.6

### C11H16BrFN2O4

isomer,ΔH relative to the lowest isomer listed (kcal/mol)
C=CO[C@@]1(N)[C@@H]2CCCC[C@@]2(F)[C@@H]([N+](=O)[O-])O[C@@H]1Br,0.0
C=CO[C@@]1(N)[C@@H]2CCCC[C@@]2(F)[C@H]([N+](=O)[O-])O[C@@H]1Br,2.2
C=CO[C@@]1(N)[C@@H]2CCCC[C@]2(F)[C@@H]([N+](=O)[O-])O[C@@H]1Br,4.9
C=CO[C@@]1(N)[C@@H]2CCCC[C@]2(F)[C@H]([N+](=O)[O-])O[C@@H]1Br,6.2